# Conformers (computed, isolated molecules, atoms numbered as in the SMILES, hydrogens last, from a machine-learned potential, ±0.004 eV)

## CN[C@@H]1CCc2nc(N)ncc2[C@H]1C(C)(C)C

conformer: shape | relative energy (eV)
- 1: C1-N2-C3-C4 -163°; N7-C8-N9-H27 -19°; C12-C13-C14-C15 -78° | 0.000
- 2: C1-N2-C3-C4 53°; N7-C8-N9-H27 -162°; C12-C13-C14-C15 -177° | 0.030
- 3: C1-N2-C3-C4 54°; N7-C8-N9-H27 20°; C12-C13-C14-C15 -177° | 0.037
- 4: C1-N2-C3-C4 -83°; N7-C8-N9-H27 162°; C12-C13-C14-C15 178° | 0.203

## CC[C@@H]1N[C@@H]1OC

- 1: C1-C2-C3-N4 154°; N4-C5-O6-C7 75° | 0.000
- 2: C1-C2-C3-N4 -78°; N4-C5-O6-C7 74° | 0.001
- 3: C1-C2-C3-N4 159°; N4-C5-O6-C7 83° | 0.069
- 4: C1-C2-C3-N4 -75°; N4-C5-O6-C7 84° | 0.082
- 5: C1-C2-C3-N4 12°; N4-C5-O6-C7 74° | 0.090